Bonds broken and formed, calculated (gas phase, 298.15 K, bond dissociation enthalpies in kJ/mol, ±2 kJ/mol):

COC(=O)CCC=O + methane (C) -> acetaldehyde (CC=O) + CCC(=O)OC; broken C-C in COC(=O)CCC=O 354.6, C-H in methane (C) 438.0; formed C-C in acetaldehyde (CC=O) 353.0, C-H in CCC(=O)OC 426.1; ΔH 792.6 - 779.1 = 13.5 kJ/mol